Conformers (computed, gas phase, atoms numbered as in the SMILES, hydrogens last, from a machine-learned potential, ±0.4 kJ/mol):

O=C(Oc1ccccc1)[C@@H]1CC[C@@H](/C=N/[C@H]2CCSCN2)CN1:

conformer  shape                                                                                                                                                                   ΔE (kJ/mol)
1          O1-C2-O3-C4 -1°; C2-O3-C4-C5 65°; O1-C2-C10-C11 95°; C12-C13-C14-N15 122°; C14-N15-C16-C17 115°; C2 on C10 equatorial; C14 on C13 equatorial; N15 on C16 equatorial     0.0
2          O1-C2-O3-C4 -4°; C2-O3-C4-C5 114°; O1-C2-C10-C11 91°; C12-C13-C14-N15 4°; C14-N15-C16-C17 -134°; C2 on C10 equatorial; C14 on C13 equatorial; N15 on C16 equatorial     1.0
3          O1-C2-O3-C4 -2°; C2-O3-C4-C5 -64°; O1-C2-C10-C11 94°; C12-C13-C14-N15 -125°; C14-N15-C16-C17 -135°; C2 on C10 equatorial; C14 on C13 equatorial; N15 on C16 equatorial  1.9
4          O1-C2-O3-C4 -2°; C2-O3-C4-C5 123°; O1-C2-C10-C11 94°; C12-C13-C14-N15 -120°; C14-N15-C16-C17 111°                                                                       22.6
5          O1-C2-O3-C4 -4°; C2-O3-C4-C5 -69°; O1-C2-C10-C11 -95°; C12-C13-C14-N15 115°; C14-N15-C16-C17 107°                                                                       26.1

O=C(Oc1ccccc1)[C@@H]1CC[C@@H](/C=N\[C@H]2CCSCN2)CN1:

conformer  shape                                                                                                                                                                  ΔE (kJ/mol)
1          O1-C2-O3-C4 0°; C2-O3-C4-C5 -101°; O1-C2-C10-C11 -17°; C12-C13-C14-N15 -89°; C14-N15-C16-C17 153°; C2 on C10 axial; C14 on C13 axial; N15 on C16 equatorial            0.0
2          O1-C2-O3-C4 1°; C2-O3-C4-C5 -121°; O1-C2-C10-C11 92°; C12-C13-C14-N15 -124°; C14-N15-C16-C17 81°; C2 on C10 equatorial; C14 on C13 equatorial; N15 on C16 equatorial   12.5
3          O1-C2-O3-C4 -3°; C2-O3-C4-C5 112°; O1-C2-C10-C11 92°; C12-C13-C14-N15 -130°; C14-N15-C16-C17 162°                                                                      13.7
4          O1-C2-O3-C4 -4°; C2-O3-C4-C5 -61°; O1-C2-C10-C11 -94°; C12-C13-C14-N15 -122°; C14-N15-C16-C17 81°; C2 on C10 equatorial; C14 on C13 equatorial; N15 on C16 equatorial  16.9
5          O1-C2-O3-C4 2°; C2-O3-C4-C5 -105°; O1-C2-C10-C11 142°; C12-C13-C14-N15 -112°; C14-N15-C16-C17 -79°                                                                     25.5

N#C/C=C/Oc1ccccc1:

conformer  shape                               ΔE (kJ/mol)
1          C3-C4-O5-C6 0°; C4-O5-C6-C7 90°     0.0
2          C3-C4-O5-C6 -162°; C4-O5-C6-C7 37°  0.6

N#C/C=C\Oc1ccccc1:

conformer  shape                               ΔE (kJ/mol)
1          C3-C4-O5-C6 165°; C4-O5-C6-C7 145°  0.0
2          C3-C4-O5-C6 1°; C4-O5-C6-C7 -92°    4.9

COC(CCCO)(OC)c1cccs1:

conformer  shape                                                                                                                     ΔE (kJ/mol)
1          C1-O2-C3-C4 -174°; O2-C3-C4-C5 -71°; C3-C4-C5-C6 76°; C4-C5-C6-O7 -75°; C5-C6-O7-H24 60°; hydrogen bond O7-H···O2 1.84 Å  0.0
2          C1-O2-C3-C4 -179°; O2-C3-C4-C5 178°; C3-C4-C5-C6 -174°; C4-C5-C6-O7 62°; C5-C6-O7-H24 70°                                 2.9
3          C1-O2-C3-C4 -60°; O2-C3-C4-C5 -64°; C3-C4-C5-C6 75°; C4-C5-C6-O7 59°; C5-C6-O7-H24 65°                                    3.4
4          C1-O2-C3-C4 52°; O2-C3-C4-C5 50°; C3-C4-C5-C6 87°; C4-C5-C6-O7 -79°; C5-C6-O7-H24 48°; hydrogen bond O7-H···O8 1.83 Å     13.3
5          C1-O2-C3-C4 -171°; O2-C3-C4-C5 -63°; C3-C4-C5-C6 170°; C4-C5-C6-O7 65°; C5-C6-O7-H24 -66°                                 13.9

CSCNC[C@@]12C[C@@H](C(F)F)O[C@@H]1CCS2:

conformer  shape                                                                                         ΔE (kJ/mol)
1          C1-S2-C3-N4 -59°; S2-C3-N4-C5 -56°; C3-N4-C5-C6 179°; N4-C5-C6-C7 66°; C7-C8-C9-F10 52°       0.0
2          C1-S2-C3-N4 -66°; S2-C3-N4-C5 -179°; C3-N4-C5-C6 -178°; N4-C5-C6-C7 64°; C7-C8-C9-F10 -178°   8.9
3          C1-S2-C3-N4 -65°; S2-C3-N4-C5 -77°; C3-N4-C5-C6 171°; N4-C5-C6-C7 179°; C7-C8-C9-F10 -58°     11.4
4          C1-S2-C3-N4 -74°; S2-C3-N4-C5 173°; C3-N4-C5-C6 -178°; N4-C5-C6-C7 -174°; C7-C8-C9-F10 -176°  11.7
5          C1-S2-C3-N4 -65°; S2-C3-N4-C5 -76°; C3-N4-C5-C6 162°; N4-C5-C6-C7 -54°; C7-C8-C9-F10 -177°    12.0